Conformers, calculated (gas phase, atoms numbered as in the SMILES, hydrogens last, machine-learned potential, ±0.004 eV)

S[C@@H]1CCN(Cl)C1:

conformer: shape; energy above the lowest (eV)
- 1: H8-S1-C2-C3 60°; 0.000
- 2: H8-S1-C2-C3 -176°; 0.003
- 3: H8-S1-C2-C3 -73°; 0.010
- 4: H8-S1-C2-C3 61°; 0.010
- 5: H8-S1-C2-C3 61°; 0.022

S[C@@H]1CCN(S)C1:

conformer: shape | energy above the lowest (eV)
- 1: H8-S1-C2-C3 -176°; C4-N5-S6-H14 -62° | 0.000
- 2: H8-S1-C2-C3 59°; C4-N5-S6-H14 -62° | 0.002
- 3: H8-S1-C2-C3 -70°; C4-N5-S6-H14 -64° | 0.008
- 4: H8-S1-C2-C3 -174°; C4-N5-S6-H14 64° | 0.029
- 5: H8-S1-C2-C3 -61°; C4-N5-S6-H14 64° | 0.050

S[C@@H]1CCN(c2ccccc2)C1:

- 1: H13-S1-C2-C3 70°; C4-N5-C6-C7 161° | 0.000
- 2: H13-S1-C2-C3 59°; C4-N5-C6-C7 -177° | 0.013
- 3: H13-S1-C2-C3 -60°; C4-N5-C6-C7 7° | 0.023
- 4: H13-S1-C2-C3 -69°; C4-N5-C6-C7 -172° | 0.033
- 5: H13-S1-C2-C3 169°; C4-N5-C6-C7 -176° | 0.033